Distorted molecules, computed positions (pm), displacements from the relaxed shape (pm), forces (nN, ±0.014) and work on the way back, half of force times distance (zJ). Atoms in the order of the SMILES, hydrogens last

CC(=O)OOCc1ccc(Cl)cc1

C1: at (-46.4, -144.0, -281.1); moved by (0.0, 0.0, 0.0); force (0.010, -0.008, -0.008); work (0)
C2: at (50.6, -43.4, -226.3); moved by (0.0, 0.0, 0.0); force (-0.101, 0.015, -0.039); work (0)
O3: at (165.9, -60.7, -201.0); moved by (0.0, 0.0, 0.0); force (0.089, -0.026, 0.029); work (0)
O4: at (-16.9, 74.4, -208.5); moved by (0.0, 0.0, 0.0); force (-0.006, 0.002, 0.004); work (0)
O5: at (70.3, 174.9, -152.3); moved by (0.0, 0.0, 0.0); force (0.016, -0.009, 0.003); work (0)
C6: at (9.7, 212.9, -29.2); moved by (0.0, 0.0, 0.0); force (-0.290, 0.182, 0.002); work (0)
C7: at (4.8, 101.6, 71.5); moved by (0.0, 0.0, 0.0); force (2.542, -0.504, -0.428); work (0)
C8: at (-113.9, 71.4, 137.4); moved by (0.0, 0.0, 0.0); force (0.533, -0.197, 0.004); work (0)
C9: at (-119.2, -31.0, 231.4); moved by (0.0, 0.0, 0.0); force (-0.020, -0.051, 0.038); work (0)
C10: at (-4.2, -103.9, 257.8); moved by (0.0, 0.0, 0.0); force (0.143, 0.371, -0.352); work (0)
Cl11: at (-9.8, -232.5, 373.4); moved by (0.0, 0.0, 0.0); force (0.041, 0.013, -0.018); work (0)
C12: at (115.4, -75.8, 192.5); moved by (0.0, 0.0, 0.0); force (1.348, 1.495, -1.822); work (0)
C13: at (126.6, 28.9, 95.6); moved by (7.3, 1.7, -4.2); force (-9.392, -2.305, 5.441); work (48)
H14: at (-117.0, -171.4, -203.0); moved by (0.0, 0.0, 0.0); force (0.013, -0.011, 0.006); work (0)
H15: at (8.8, -231.6, -313.2); moved by (0.0, 0.0, 0.0); force (-0.011, 0.024, 0.009); work (0)
H16: at (-102.6, -101.8, -364.1); moved by (0.0, 0.0, 0.0); force (-0.001, -0.002, -0.007); work (0)
H17: at (-90.1, 253.2, -47.6); moved by (0.0, 0.0, 0.0); force (0.031, 0.024, -0.041); work (0)
H18: at (75.0, 293.9, 3.7); moved by (0.0, 0.0, 0.0); force (-0.022, -0.004, -0.012); work (0)
H19: at (-203.5, 127.7, 115.1); moved by (0.0, 0.0, 0.0); force (0.047, 0.041, -0.047); work (0)
H20: at (-211.1, -54.9, 282.7); moved by (0.0, 0.0, 0.0); force (-0.009, 0.001, 0.003); work (0)
H21: at (203.4, -134.5, 214.2); moved by (0.0, 0.0, 0.0); force (-0.036, -0.185, 0.179); work (0)
H22: at (211.1, 48.2, 46.6); moved by (0.0, 0.0, 0.0); force (5.076, 1.132, -2.941); work (0)

Sum of the work: 48 zJ. Energy above the relaxed shape: 46 zJ

COC(=O)C[C@H](Cl)C(N)=O

C1: at (33.2, 317.6, 10.3); moved by (4.2, -0.2, 5.6); force (0.737, 3.478, -1.513); work (3)
O2: at (-59.5, 216.9, 25.6); moved by (7.3, 4.3, 4.2); force (-2.762, -4.755, 0.345); work (20)
C3: at (-11.3, 83.2, 10.7); moved by (4.6, -6.1, 0.0); force (-15.980, 5.035, 3.764); work (52)
O4: at (96.1, 64.8, -10.5); moved by (-4.5, -1.3, -1.6); force (14.294, -3.677, -3.069); work (27)
C5: at (-127.9, -23.3, 33.8); moved by (-4.1, -8.4, 10.1); force (17.402, -5.029, -22.380); work (128)
C6: at (-66.8, -155.9, 50.0); moved by (0.9, -2.0, 4.1); force (-0.392, -3.245, -0.633); work (-2)
Cl7: at (22.1, -172.8, 203.5); moved by (7.4, -9.4, -1.2); force (0.234, 0.364, 0.290); work (1)
C8: at (22.0, -191.6, -80.5); moved by (4.6, 6.8, -7.5); force (6.983, -3.336, 13.172); work (45)
N9: at (146.1, -249.8, -58.1); moved by (9.6, 6.2, -10.4); force (-16.542, 7.100, 12.149); work (121)
O10: at (-21.6, -187.1, -183.1); moved by (9.6, 0.1, 0.8); force (-7.488, 1.911, -14.048); work (41)
H11: at (-38.9, 420.7, 11.6); moved by (-11.7, 10.7, -2.4); force (4.264, -4.320, 0.462); work (49)
H12: at (116.9, 302.7, 86.5); moved by (11.2, -8.7, 5.1); force (-1.934, 1.587, -1.098); work (21)
H13: at (83.8, 306.4, -90.8); moved by (8.1, -4.4, 2.3); force (-0.953, 0.818, 1.676); work (4)
H14: at (-187.5, 8.1, 85.4); moved by (4.4, -4.5, -18.3); force (-18.059, 9.149, 18.158); work (226)
H15: at (-194.3, -21.5, -69.5); moved by (-14.3, -5.7, 0.4); force (3.195, -0.481, 3.167); work (21)
H16: at (-148.5, -233.9, 60.3); moved by (1.4, -9.1, 8.1); force (1.729, 1.246, -0.872); work (8)
H17: at (181.0, -234.2, 27.5); moved by (1.0, 7.8, -14.1); force (2.231, 0.758, 5.763); work (37)
H18: at (203.3, -278.1, -112.6); moved by (8.5, -3.5, 14.8); force (13.040, -6.607, -15.331); work (46)

Sum of the work: 847 zJ. Energy above the relaxed shape: 801 zJ

C[Si](C)(C)C#[N+][O-]

C1: at (41.0, 146.0, -76.5); moved by (-8.1, -13.4, 11.4); force (6.691, 16.732, -8.418); work (187)
Si2: at (10.9, 3.7, -4.4); moved by (2.7, 2.7, -4.4); force (-2.199, -9.113, 9.240); work (36)
C3: at (73.0, -144.8, -85.7); moved by (-7.1, 1.2, 2.1); force (5.949, 1.562, 6.798); work (13)
C4: at (54.5, 8.6, 183.2); moved by (-6.4, 2.1, 5.2); force (5.950, -5.590, -2.096); work (30)
C5: at (-168.1, -12.0, 4.3); moved by (6.8, 6.0, 7.0); force (-7.283, -0.908, -1.215); work (32)
N6: at (-287.1, -27.2, -8.8); moved by (4.2, 3.0, -5.3); force (3.577, -0.269, 1.303); work (-4)
O7: at (-406.8, -50.3, -7.8); moved by (4.2, -7.7, -3.4); force (1.539, 0.650, -0.364); work (-1)
H8: at (26.1, 149.2, -199.1); moved by (11.0, -7.7, -7.7); force (-0.040, 0.018, 5.107); work (20)
H9: at (162.8, 166.8, -73.5); moved by (5.7, -8.7, 14.6); force (-4.359, -1.095, 0.022); work (7)
H10: at (4.5, 257.7, -27.1); moved by (2.1, 12.8, 11.8); force (0.962, -5.579, -2.362); work (49)
H11: at (54.6, -233.5, -36.2); moved by (1.7, 5.4, 1.5); force (-1.957, -2.889, 1.120); work (9)
H12: at (183.1, -147.4, -87.2); moved by (-5.9, -7.9, 2.9); force (-0.092, 0.809, 0.073); work (3)
H13: at (48.0, -136.8, -178.1); moved by (3.5, 14.6, 12.6); force (-3.138, -0.559, -9.651); work (70)
H14: at (47.4, -87.6, 248.3); moved by (13.6, -2.2, 18.4); force (-0.185, 2.368, -2.394); work (26)
H15: at (165.8, 37.7, 188.7); moved by (-3.5, 19.5, 3.9); force (-2.369, -0.398, 0.110); work (0)
H16: at (0.0, 80.4, 227.3); moved by (-14.6, -9.5, -3.2); force (-3.044, 4.261, 2.724); work (2)

Sum of the work: 479 zJ. Energy above the relaxed shape: 464 zJ

C=C[C@H]1CC[C@@H](C(=O)O)C1

C1: at (-75.9, -81.1, -332.6); moved by (0.0, 0.0, 0.0); force (-0.067, 0.000, -0.027); work (0)
C2: at (-96.9, -42.3, -206.8); moved by (0.0, 0.0, 0.0); force (0.014, -0.003, -0.026); work (0)
C3: at (10.6, -17.2, -106.6); moved by (0.0, 0.0, 0.0); force (-0.032, -0.021, 0.021); work (0)
C4: at (10.7, 124.3, -48.3); moved by (0.0, 0.0, 0.0); force (-0.003, 0.030, -0.039); work (0)
C5: at (103.1, 111.4, 72.2); moved by (0.0, 0.0, 0.0); force (0.015, -0.058, 0.087); work (0)
C6: at (67.3, -27.2, 132.8); moved by (0.0, 0.0, 0.0); force (1.027, -0.051, -0.187); work (0)
C7: at (-22.7, -6.1, 251.7); moved by (0.0, 0.0, 0.0); force (28.103, -0.936, -0.534); work (0)
O8: at (-128.6, -3.2, 250.4); moved by (14.4, -0.5, 0.1); force (-31.200, 0.728, -0.741); work (225)
O9: at (48.4, 15.2, 364.5); moved by (0.0, 0.0, 0.0); force (1.894, 0.282, 1.608); work (0)
C10: at (-2.5, -104.5, 19.5); moved by (0.0, 0.0, 0.0); force (0.099, 0.024, 0.095); work (0)
H11: at (-157.9, -97.9, -401.0); moved by (0.0, 0.0, 0.0); force (0.026, 0.007, 0.028); work (0)
H12: at (24.3, -97.1, -370.1); moved by (0.0, 0.0, 0.0); force (0.018, -0.002, -0.001); work (0)
H13: at (-198.7, -27.4, -171.8); moved by (0.0, 0.0, 0.0); force (0.007, 0.001, -0.005); work (0)
H14: at (107.8, -35.3, -153.4); moved by (0.0, 0.0, 0.0); force (0.000, -0.007, 0.002); work (0)
H15: at (43.6, 199.5, -119.8); moved by (0.0, 0.0, 0.0); force (-0.021, 0.004, -0.001); work (0)
H16: at (-90.5, 149.9, -15.8); moved by (0.0, 0.0, 0.0); force (0.014, 0.000, -0.019); work (0)
H17: at (93.0, 192.6, 144.2); moved by (0.0, 0.0, 0.0); force (0.004, -0.022, -0.026); work (0)
H18: at (206.9, 109.9, 39.1); moved by (0.0, 0.0, 0.0); force (0.024, 0.037, -0.029); work (0)
H19: at (157.3, -76.9, 168.4); moved by (0.0, 0.0, 0.0); force (0.055, -0.011, -0.135); work (0)
H20: at (-16.2, 33.0, 434.0); moved by (0.0, 0.0, 0.0); force (0.126, -0.006, -0.038); work (0)
H21: at (39.6, -203.9, 5.1); moved by (0.0, 0.0, 0.0); force (-0.041, 0.027, 0.002); work (0)
H22: at (-108.1, -116.0, 44.2); moved by (0.0, 0.0, 0.0); force (-0.062, -0.025, -0.036); work (0)

Sum of the work: 225 zJ. Energy above the relaxed shape: 192 zJ

OC(O)(CS)C(F)(F)F

O1: at (-24.3, -19.6, -149.6); moved by (-1.0, 1.1, -1.5); force (-0.799, -0.691, 0.849); work (1)
C2: at (6.8, 23.6, -21.4); moved by (-3.6, 1.3, -2.0); force (1.388, -0.831, 1.252); work (4)
O3: at (-8.7, 160.8, -4.7); moved by (2.1, 2.7, -2.6); force (7.622, -2.271, -1.824); work (-7)
C4: at (-70.4, -64.6, 80.0); moved by (-1.6, -0.8, 1.7); force (0.962, 0.766, -0.456); work (1)
S5: at (-244.2, -21.0, 72.5); moved by (0.0, -0.2, -4.8); force (-0.506, -0.171, 0.465); work (1)
C6: at (157.6, 0.0, 1.2); moved by (-3.7, -1.9, -0.8); force (4.321, 3.160, 0.764); work (11)
F7: at (235.8, 73.2, -89.4); moved by (4.7, 3.5, -0.1); force (-2.420, -1.868, 1.757); work (9)
F8: at (198.4, 51.1, 126.6); moved by (-1.5, 8.3, 4.0); force (-1.424, -2.424, -3.330); work (16)
F9: at (196.0, -127.4, -11.7); moved by (2.7, -0.4, -2.2); force (-0.841, 1.507, 0.782); work (2)
H10: at (11.0, 46.3, -207.5); moved by (-3.0, 3.7, 2.7); force (0.495, 0.877, -1.167); work (1)
H11: at (-93.6, 177.6, 14.3); moved by (12.2, 8.3, 2.0); force (-8.018, 1.469, 1.756); work (41)
H12: at (-31.2, -48.1, 180.8); moved by (2.8, -3.1, 1.2); force (-0.578, 0.754, -0.181); work (2)
H13: at (-49.0, -169.5, 63.4); moved by (6.2, -0.7, 8.8); force (-0.434, -0.208, -0.798); work (5)
H14: at (-264.3, -52.6, -56.3); moved by (3.5, 8.1, -8.1); force (0.235, -0.069, 0.131); work (0)

Sum of the work: 87 zJ. Energy above the relaxed shape: 89 zJ

C/N=C(\CC(C)=O)CC(=O)O

C1: at (25.2, 228.7, -87.6); moved by (-7.3, 2.9, -10.0); force (-9.151, 11.358, 6.930); work (-15)
N2: at (-67.2, 132.5, -81.6); moved by (5.4, 7.3, -0.4); force (-7.832, -10.292, 2.638); work (59)
C3: at (-62.5, 19.5, 1.0); moved by (3.9, -4.3, 5.8); force (-2.676, 8.095, -7.127); work (43)
C4: at (39.3, -6.7, 92.3); moved by (-4.8, -4.7, -1.8); force (10.989, 13.275, -8.149); work (50)
C5: at (186.4, -68.7, 20.4); moved by (25.3, 8.2, -10.6); force (-12.686, 4.823, 15.743); work (224)
C6: at (253.2, -110.8, 130.0); moved by (-14.9, 12.5, 4.1); force (8.613, -13.962, 2.360); work (147)
O7: at (185.7, -85.5, -87.1); moved by (19.2, 10.8, 1.1); force (2.427, -2.574, -19.782); work (1)
C8: at (-172.3, -85.5, -11.0); moved by (-1.2, -1.4, 1.6); force (5.211, -1.609, 4.680); work (-2)
C9: at (-279.1, -62.2, -103.1); moved by (11.4, 8.0, 3.7); force (-8.840, -4.658, -4.028); work (76)
O10: at (-373.1, -140.6, -113.2); moved by (2.6, 14.5, -6.2); force (1.174, -3.333, 3.450); work (33)
O11: at (-303.4, 30.7, -189.0); moved by (-8.1, -5.5, -3.3); force (7.815, 9.184, -0.965); work (55)
H12: at (37.3, 293.4, 28.4); moved by (8.4, 11.1, 12.7); force (-1.276, -1.978, -4.530); work (45)
H13: at (20.8, 302.2, -162.4); moved by (3.8, 7.1, -2.8); force (-0.593, 0.900, -1.534); work (-4)
H14: at (102.5, 185.3, -75.9); moved by (-28.7, 4.5, 12.5); force (17.753, -7.650, 0.567); work (268)
H15: at (8.2, -59.2, 159.7); moved by (1.0, 1.3, -18.8); force (-4.475, -10.165, 12.256); work (124)
H16: at (90.5, 91.4, 144.8); moved by (7.4, 0.2, 9.5); force (-2.505, -3.017, -2.023); work (19)
H17: at (218.0, -208.6, 198.0); moved by (-8.4, -11.6, 3.3); force (0.245, 5.202, -2.909); work (36)
H18: at (344.4, -164.3, 75.6); moved by (-5.8, 3.3, 5.2); force (-1.883, 0.383, 1.446); work (-10)
H19: at (315.4, -48.3, 176.4); moved by (11.4, -8.5, -9.7); force (2.109, 4.963, 4.217); work (30)
H20: at (-110.5, -187.5, -30.3); moved by (10.4, -10.3, 9.8); force (-3.025, 3.335, 0.244); work (32)
H21: at (-221.6, -98.5, 95.1); moved by (-9.3, 3.4, 8.3); force (1.509, 0.187, -3.181); work (20)
H22: at (-222.2, 100.6, -179.7); moved by (-6.8, 8.9, -13.0); force (-2.903, -2.463, -0.303); work (-1)

Sum of the work: 1232 zJ. Energy above the relaxed shape: 1277 zJ